Electron affinities of radicals, calculated (gas phase, 298.15 K, ±0.5 kcal/mol)

radical	anion	electron affinity (kcal/mol)
C[C](N=O)C(C)=O	CC(=O)[C-](C)N=O	53.0
[CH2]C(=O)C(C)N=O	[CH2-]C(=O)C(C)N=O	53.9
CC(=O)CC(CCC[O])N=O	CC(=O)CC(CCC[O-])N=O	57.2
CC(=O)[C](Cc1ccco1)N=O	CC(=O)[C-](Cc1ccco1)N=O	57.5
[CH2]C(=O)C(Cc1ccco1)N=O	[CH2-]C(=O)C(Cc1ccco1)N=O	57.6
CC(=O)[CH]C(CCCO)N=O	CC(=O)[CH-]C(CCCO)N=O	60.6
[CH2]C(=O)CC(Cc1ccc(C#N)cc1)N=O	[CH2-]C(=O)CC(Cc1ccc(C#N)cc1)N=O	61.0
[CH2]C(=O)C(CC(F)(F)F)N=O	[CH2-]C(=O)C(CC(F)(F)F)N=O	62.8
CC(=O)[C](CC(F)(F)F)N=O	CC(=O)[C-](CC(F)(F)F)N=O	63.1
[CH2]C(=O)CC(CCCO)N=O	[CH2-]C(=O)CC(CCCO)N=O	63.3
CC(=O)[CH]C(Cc1ccc(C#N)cc1)N=O	CC(=O)[CH-]C(Cc1ccc(C#N)cc1)N=O	64.6
CC#CC(CC([O])=O)N=O	CC#CC(CC(=O)[O-])N=O	86.3